Computed conformers (gas phase, atoms numbered as in the SMILES, hydrogens last, machine-learned potential, ±0.4 kJ/mol)

CN[C@@]1(B(O)O)CC[C@@H]1S(=O)(=O)[C@H]1CC[C@H]2S[C@H]2C1:

| conformer | shape | relative energy (kJ/mol) |
| --- | --- | --- |
| 1 | C1-N2-C3-B4 -58°; N2-C3-B4-O5 113°; C3-B4-O5-H24 -178°; C3-B4-O6-H25 -19°; C8-C9-S10-O11 -29°; hydrogen bond O6-H···O12 1.98 Å | 0.00 |
| 2 | C1-N2-C3-B4 -63°; N2-C3-B4-O5 145°; C3-B4-O5-H24 175°; C3-B4-O6-H25 -175°; C8-C9-S10-O11 -46° | 7.26 |
| 3 | C1-N2-C3-B4 -72°; N2-C3-B4-O5 31°; C3-B4-O5-H24 178°; C3-B4-O6-H25 20°; C8-C9-S10-O11 -24°; hydrogen bond O6-H···O11 1.84 Å | 7.33 |
| 4 | C1-N2-C3-B4 73°; N2-C3-B4-O5 -20°; C3-B4-O5-H24 179°; C3-B4-O6-H25 175°; C8-C9-S10-O11 162° | 16.27 |

CN[C@@]1(B(O)O)CC[C@H]1S(=O)(=O)[C@@H]1CC[C@@H]2S[C@@H]2C1:

| conformer | shape | relative energy (kJ/mol) |
| --- | --- | --- |
| 1 | C1-N2-C3-B4 -62°; N2-C3-B4-O5 107°; C3-B4-O5-H24 -1°; C3-B4-O6-H25 178°; C8-C9-S10-O11 80°; hydrogen bond N2-H···O11 2.10 Å | 0.00 |
| 2 | C1-N2-C3-B4 -71°; N2-C3-B4-O5 96°; C3-B4-O5-H24 -179°; C3-B4-O6-H25 178°; C8-C9-S10-O11 68°; hydrogen bond N2-H···O11 2.12 Å | 17.39 |
| 3 | C1-N2-C3-B4 -63°; N2-C3-B4-O5 159°; C3-B4-O5-H24 174°; C3-B4-O6-H25 -174°; C8-C9-S10-O11 -69° | 18.48 |
| 4 | C1-N2-C3-B4 -64°; N2-C3-B4-O5 -29°; C3-B4-O5-H24 -177°; C3-B4-O6-H25 176°; C8-C9-S10-O11 162° | 21.02 |
| 5 | C1-N2-C3-B4 -65°; N2-C3-B4-O5 -27°; C3-B4-O5-H24 -177°; C3-B4-O6-H25 177°; C8-C9-S10-O11 36° | 21.98 |

CC(=O)c1cccc(/C=C/CC(C)C)c1:

| conformer | shape | relative energy (kJ/mol) |
| --- | --- | --- |
| 1 | C1-C2-C4-C5 -2°; C7-C8-C9-C10 171°; C9-C10-C11-C12 119°; C10-C11-C12-C13 173° | 0.00 |
| 2 | C1-C2-C4-C5 1°; C7-C8-C9-C10 164°; C9-C10-C11-C12 -122°; C10-C11-C12-C13 -173° | 0.17 |
| 3 | C1-C2-C4-C5 -1°; C7-C8-C9-C10 -11°; C9-C10-C11-C12 118°; C10-C11-C12-C13 172° | 0.22 |
| 4 | C1-C2-C4-C5 -1°; C7-C8-C9-C10 5°; C9-C10-C11-C12 119°; C10-C11-C12-C13 173° | 0.23 |
| 5 | C1-C2-C4-C5 176°; C7-C8-C9-C10 165°; C9-C10-C11-C12 -119°; C10-C11-C12-C13 -173° | 0.64 |

C#CC/C=C/S[C@@H](C=C)C(C)=O:

| conformer | shape | relative energy (kJ/mol) |
| --- | --- | --- |
| 1 | C2-C3-C4-C5 4°; C4-C5-S6-C7 144°; C5-S6-C7-C8 -58°; S6-C7-C8-C9 -111°; S6-C7-C10-C11 84° | 0.00 |
| 2 | C2-C3-C4-C5 4°; C4-C5-S6-C7 142°; C5-S6-C7-C8 69°; S6-C7-C8-C9 -108°; S6-C7-C10-C11 68° | 5.15 |
| 3 | C2-C3-C4-C5 120°; C4-C5-S6-C7 -141°; C5-S6-C7-C8 -70°; S6-C7-C8-C9 -109°; S6-C7-C10-C11 81° | 5.42 |
| 4 | C2-C3-C4-C5 0°; C4-C5-S6-C7 -180°; C5-S6-C7-C8 -63°; S6-C7-C8-C9 121°; S6-C7-C10-C11 88° | 6.08 |
| 5 | C2-C3-C4-C5 -123°; C4-C5-S6-C7 -179°; C5-S6-C7-C8 176°; S6-C7-C8-C9 -123°; S6-C7-C10-C11 -79° | 6.12 |